## Bond lengths and angles of CC(=O)N[C@H]1CN[C@H](O)C[C@H]1NC(=O)c1cccc2nc[nH]c12, calculated (gas phase, atoms numbered as in the SMILES, hydrogens last)

bond: length (Å)
- C1-C2: 1.506
- C2=O3: 1.229
- C2-N4: 1.348
- N4-C5: 1.456
- C5-C6: 1.522
- C6-N7: 1.464
- N7-C8: 1.442
- C8-O9: 1.430
- C8-C10: 1.522
- C10-C11: 1.526
- C11-N12: 1.448
- N12-C13: 1.346
- C13=O14: 1.236
- C13-C15: 1.484
- C15:C16: 1.393
- C16:C17: 1.403
- C17:C18: 1.388
- C18:C19: 1.394
- C19:N20: 1.387
- N20:C21: 1.308
- C21:N22: 1.366
- N22:C23: 1.368
- C11-C5: 1.529
- C23:C15: 1.397
- C23:C19: 1.405
- C1-H24: 1.087
- C1-H25: 1.088
- C1-H26: 1.087
- N4-H27: 1.007
- C5-H28: 1.090
- C6-H29: 1.093
- C6-H30: 1.089
- N7-H31: 1.011
- C8-H32: 1.092
- O9-H33: 0.960
- C10-H34: 1.090
- C10-H35: 1.091
- C11-H36: 1.093
- N12-H37: 1.013
- C16-H38: 1.082
- C17-H39: 1.080
- C18-H40: 1.080
- C21-H41: 1.077
- N22-H42: 1.007

angle: value (degrees)
- C1-C2-O3: 121.4
- C1-C2-N4: 116.2
- O3-C2-N4: 122.5
- C2-N4-C5: 124.0
- N4-C5-C6: 107.8
- N4-C5-C11: 113.0
- C6-C5-C11: 107.9
- C5-C6-N7: 108.1
- C6-N7-C8: 112.9
- N7-C8-O9: 108.8
- N7-C8-C10: 110.0
- O9-C8-C10: 111.3
- C8-C10-C11: 110.8
- C10-C11-N12: 112.4